Enthalpies of homolysis, calculated (gas phase, 298.15 K, some bonds left out, machine-learned potential, ±0.5 kcal/mol)

CSCCP(=O)(O)O:

{"bond": "O-P", "radicals_formed": "CSCC[P](=O)O + [OH]", "enthalpy_of_homolysis_kcal_per_mol": 122.2}
{"bond": "O-H", "radicals_formed": "CSCCP([O])(=O)O + [H]", "enthalpy_of_homolysis_kcal_per_mol": 103.2}
{"bond": "C-H", "radicals_formed": "CSC[CH]P(=O)(O)O + [H]", "enthalpy_of_homolysis_kcal_per_mol": 99.1}
{"bond": "C-H", "radicals_formed": "[CH2]SCCP(=O)(O)O + [H]", "enthalpy_of_homolysis_kcal_per_mol": 95.0}
{"bond": "C-H", "radicals_formed": "CS[CH]CP(=O)(O)O + [H]", "enthalpy_of_homolysis_kcal_per_mol": 93.2}
{"bond": "C-P", "radicals_formed": "[CH2]CSC + O=[P](O)O", "enthalpy_of_homolysis_kcal_per_mol": 92.6}
{"bond": "C-C", "radicals_formed": "[CH2]SC + [CH2]P(=O)(O)O", "enthalpy_of_homolysis_kcal_per_mol": 83.5}
{"bond": "C-S", "radicals_formed": "[CH3] + O=P(O)(O)CC[S]", "enthalpy_of_homolysis_kcal_per_mol": 74.6}
{"bond": "C-S", "radicals_formed": "C[S] + [CH2]CP(=O)(O)O", "enthalpy_of_homolysis_kcal_per_mol": 73.7}

COC(=O)C1CCN(OC)C(=O)C1:

{"bond": "C-O", "radicals_formed": "C[O] + CON1CCC([C]=O)CC1=O", "enthalpy_of_homolysis_kcal_per_mol": 100.9}
{"bond": "C-H", "radicals_formed": "COC(=O)C1[CH]CN(OC)C(=O)C1 + [H]", "enthalpy_of_homolysis_kcal_per_mol": 100.9}
{"bond": "C-H", "radicals_formed": "[CH2]OC(=O)C1CCN(OC)C(=O)C1 + [H]", "enthalpy_of_homolysis_kcal_per_mol": 99.6}
{"bond": "C-H", "radicals_formed": "[CH2]ON1CCC(C(=O)OC)CC1=O + [H]", "enthalpy_of_homolysis_kcal_per_mol": 98.8}
{"bond": "C-H", "radicals_formed": "COC(=O)C1[CH]C(=O)N(OC)CC1 + [H]", "enthalpy_of_homolysis_kcal_per_mol": 94.9}
{"bond": "C-H", "radicals_formed": "COC(=O)C1C[CH]N(OC)C(=O)C1 + [H]", "enthalpy_of_homolysis_kcal_per_mol": 92.4}
{"bond": "C-C", "radicals_formed": "CO[C]=O + CON1CC[CH]CC1=O", "enthalpy_of_homolysis_kcal_per_mol": 92.1}
{"bond": "C-H", "radicals_formed": "COC(=O)[C]1CCN(OC)C(=O)C1 + [H]", "enthalpy_of_homolysis_kcal_per_mol": 91.3}
{"bond": "C-O", "radicals_formed": "[CH3] + CON1CCC(C([O])=O)CC1=O", "enthalpy_of_homolysis_kcal_per_mol": 88.9}
{"bond": "N-O", "radicals_formed": "COC(=O)C1CC[N]C(=O)C1 + C[O]", "enthalpy_of_homolysis_kcal_per_mol": 60.3}
{"bond": "C-O", "radicals_formed": "COC(=O)C1CCN([O])C(=O)C1 + [CH3]", "enthalpy_of_homolysis_kcal_per_mol": 59.3}

O=C(O)C(=O)CCF:

{"bond": "C-F", "radicals_formed": "[CH2]CC(=O)C(=O)O + [F]", "enthalpy_of_homolysis_kcal_per_mol": 111.3}
{"bond": "C-O", "radicals_formed": "O=[C]C(=O)CCF + [OH]", "enthalpy_of_homolysis_kcal_per_mol": 108.0}
{"bond": "C-H", "radicals_formed": "O=C(O)C(=O)C[CH]F + [H]", "enthalpy_of_homolysis_kcal_per_mol": 99.6}
{"bond": "C-H", "radicals_formed": "O=C(O)C(=O)[CH]CF + [H]", "enthalpy_of_homolysis_kcal_per_mol": 91.7}
{"bond": "C-C", "radicals_formed": "O=[C]C(=O)O + [CH2]CF", "enthalpy_of_homolysis_kcal_per_mol": 87.4}
{"bond": "C-C", "radicals_formed": "[CH2]C(=O)C(=O)O + [CH2]F", "enthalpy_of_homolysis_kcal_per_mol": 83.4}
{"bond": "C-C", "radicals_formed": "O=[C]O + O=[C]CCF", "enthalpy_of_homolysis_kcal_per_mol": 81.0}